Effects of one substituent (calculated, gas phase, 298.15 K, from a machine-learned potential, ±0.5 kcal/mol):

Bond dissociation enthalpy:

substituent	molecule	product	bond dissociation enthalpy (kcal/mol)
carbamoyl	N#Cc1ccccc1C(N)=O	N#Cc1ccc[c]c1C(N)=O + [H]	115.5
methoxy	COc1ccccc1C#N	COc1[c]cccc1C#N + [H]	113.2
methylthio	CSc1ccccc1C#N	CSc1[c]cccc1C#N + [H]	113.9
benzyl	N#Cc1ccccc1Cc1ccccc1	N#Cc1ccc[c]c1Cc1ccccc1 + [H]	113.0
chloro	N#Cc1ccccc1Cl	N#Cc1ccc[c]c1Cl + [H]	115.0
fluoro	N#Cc1ccccc1F	N#Cc1ccc[c]c1F + [H]	115.9
tert-butyl	CC(C)(C)c1ccccc1C#N	CC(C)(C)c1[c]cccc1C#N + [H]	111.2
ethyl	CCc1ccccc1C#N	CCc1[c]cccc1C#N + [H]	113.1

Deprotonation enthalpy:

substituent	molecule	product	deprotonation enthalpy (kcal/mol)
carbamoyl	CN(CC#N)C(=O)CC(N)=O	CN(CC#N)C(=O)[CH-]C(N)=O	339.5
mercapto	CN(CC#N)C(=O)CS	CN(CC#N)C(=O)[CH-]S	353.8
cyclopropyl	CN(CC#N)C(=O)CC1CC1	CN(CC#N)C(=O)[CH-]C1CC1	361.9
H	CC(=O)N(C)CC#N	[CH2-]C(=O)N(C)CC#N	364.8
amino	CN(CC#N)C(=O)CN	CN(CC#N)C(=O)[CH-]N	363.1
tert-butyl	CN(CC#N)C(=O)CC(C)(C)C	CN(CC#N)C(=O)[CH-]C(C)(C)C	359.7
fluoro	CN(CC#N)C(=O)CF	CN(CC#N)C(=O)[CH-]F	362.1
ethynyl	C#CCC(=O)N(C)CC#N	C#C[CH-]C(=O)N(C)CC#N	348.0

Proton affinity:

substituent	molecule	product	proton affinity (kcal/mol)
carboxy	O=CC1CCN(C(=O)O)C(=O)C1	O=CC1CCN(C(=O)O)C(=[OH+])C1	210.6
benzyl	O=CC1CCN(Cc2ccccc2)C(=O)C1	O=CC1CCN(Cc2ccccc2)C(=[OH+])C1	223.0
methylsulfonyl	CS(=O)(=O)N1CCC(C=O)CC1=O	CS(=O)(=O)N1CCC(C=O)CC1=[OH+]	213.7
methoxycarbonyl	COC(=O)N1CCC(C=O)CC1=O	COC(=O)N1CCC(C=O)CC1=[OH+]	223.1
ethynyl	C#CN1CCC(C=O)CC1=O	C#CN1CCC(C=O)CC1=[OH+]	214.7
nitro	O=CC1CCN([N+](=O)[O-])C(=O)C1	O=CC1CCN([N+](=O)[O-])C(=[OH+])C1	204.4
acetoxy	CC(=O)ON1CCC(C=O)CC1=O	CC(=O)ON1CCC(C=O)CC1=[OH+]	216.2
H	O=CC1CCNC(=O)C1	O=CC1CCNC(=[OH+])C1	217.2